Isomers of C9H8BrCl (computed, gas phase, 298.15 K, ±0.5 kcal/mol)

isomer: enthalpy above the lowest of these (kcal/mol)
Clc1ccc([C@H]2C[C@@H]2Br)cc1: 10.9
Clc1ccc(C/C=C\Br)cc1: 3.8
ClC/C=C/c1cccc(Br)c1: 1.7
Clc1cccc(/C=C/CBr)c1: 0.0
Clc1ccc(/C=C/CBr)cc1: 0.0